Reaction enthalpies from bond strengths, computed (gas phase, 298.15 K, bond dissociation enthalpies in kJ/mol, machine-learned potential, ±2 kJ/mol):

COCOc1cccc(Cl)c1 + F (hydrogen fluoride) -> COCOc1cccc(F)c1 + Cl (hydrogen chloride)
Broken: C-Cl in COCOc1cccc(Cl)c1 405, F-H in F (hydrogen fluoride) 570
Formed: C-F in COCOc1cccc(F)c1 529, Cl-H in Cl (hydrogen chloride) 431
ΔH = 975 - 960 = 15 kJ/mol

COCOc1cccc(N)c1 + Cl (hydrogen chloride) -> COCOc1cccc(N)c1Cl + [H][H] (hydrogen)
Broken: C-H in COCOc1cccc(N)c1 476, Cl-H in Cl (hydrogen chloride) 431
Formed: C-Cl in COCOc1cccc(N)c1Cl 408, H-H in [H][H] (hydrogen) 435
ΔH = 907 - 843 = 64 kJ/mol

COCOc1cccc(OC(C)=O)c1 + OO (hydrogen peroxide) -> CC(=O)Oc1cccc(OCO)c1 + COO (methyl hydroperoxide)
Broken: C-O in COCOc1cccc(OC(C)=O)c1 374, O-O in OO (hydrogen peroxide) 210
Formed: C-O in CC(=O)Oc1cccc(OCO)c1 411, O-O in COO (methyl hydroperoxide) 184
ΔH = 584 - 595 = -11 kJ/mol

COc1cccc(OCC(N)=O)c1 + CCl (chloromethane) -> C (methane) + COc1cc(OCC(N)=O)ccc1Cl
Broken: H-C in COc1cccc(OCC(N)=O)c1 476, C-Cl in CCl (chloromethane) 350
Formed: H-C in C (methane) 438, C-Cl in COc1cc(OCC(N)=O)ccc1Cl 401
ΔH = 826 - 839 = -13 kJ/mol

COc1cccc(OCC=O)c1 + CCl (chloromethane) -> COc1cccc(OCC(C)=O)c1 + Cl (hydrogen chloride)
Broken: C-H in COc1cccc(OCC=O)c1 376, C-Cl in CCl (chloromethane) 350
Formed: C-C in COc1cccc(OCC(C)=O)c1 361, H-Cl in Cl (hydrogen chloride) 431
ΔH = 726 - 792 = -66 kJ/mol